Reaction thermochemistry (calculated, isolated molecules, 298.15 K, ±4 kJ/mol):

reaction: type, reaction enthalpy (kJ/mol), Gibbs energy of reaction (kJ/mol)
CC(=O)Oc1cccc(-c2ccccc2)c1 + ClCl (chlorine) → O=C(CCl)Oc1cccc(-c2ccccc2)c1 + Cl (hydrogen chloride): chlorination of a saturated carbon, -95.2, -90.9
CC(=O)Oc1cccc(-c2ccccc2)c1 + O[N+](=O)[O-] (nitric acid) → CC(=O)Oc1cc(-c2ccccc2)ccc1[N+](=O)[O-] + O (water): nitration of the aromatic ring with nitric acid, -111.4, -103.3
CC(=O)Oc1cccc(-c2ccccc2)c1 + ClCl (chlorine) → CC(=O)Oc1cc(Cl)cc(-c2ccccc2)c1 + Cl (hydrogen chloride): chlorination of the aromatic ring, -121.4, -119.2
CC(=O)Oc1cccc(-c2ccccc2)c1 + O (water) → CC(=O)O (acetic acid) + Oc1cccc(-c2ccccc2)c1: hydrolysis of the C(=O)-O bond, -7.8, -13.6
CC(=O)Oc1cccc(C#N)c1 + ClCl (chlorine) → N#Cc1cccc(OC(=O)CCl)c1 + Cl (hydrogen chloride): chlorination of a saturated carbon, -93.6, -89.3
CC(=O)Oc1cccc(C#N)c1 + O (water) → CC(=O)Oc1cccc(C(N)=O)c1: addition of water to the C≡N bond, -77.9, -29.5
CC(=O)Oc1cccc(C#N)c1 + O[N+](=O)[O-] (nitric acid) → CC(=O)Oc1ccc([N+](=O)[O-])c(C#N)c1 + O (water): nitration of the aromatic ring with nitric acid, -97.0, -90.2
CC(=O)Oc1cccc(C#N)c1 + O (water) → CC(=O)O (acetic acid) + N#Cc1cccc(O)c1: hydrolysis of the C(=O)-O bond, -11.6, -16.2